**Calculated tautomeric equilibria (gas phase, 298.15 K, machine-learned potential, ±0.016 eV)**

tautomer A	tautomer B	ΔH (A to B) (eV)	ΔG (A to B) (eV)	B at equilibrium (%)
NC(=O)NF	N=C(O)NF	0.483	0.495	<1
NC(=O)NF	NC(O)=NF	0.081	0.090	3
O=Cc1cncc(S)c1	O=CC1=CN=CC(=S)C1	1.103	1.103	<1
O=C(CO)OCO	O=CC(O)OCO	0.799	0.784	<1
O=C(CO)OCO	OC=C(O)OCO	1.181	1.182	<1
Sc1cccc(S)c1	S=C1C=C(S)C=CC1	0.960	0.987	<1
Sc1cccc(S)c1	S=C1C=CCC(S)=C1	0.832	0.872	<1
Sc1cccc(S)c1	S=C1C=CCC(=S)C1	1.173	1.217	<1
Sc1cccc(S)c1	S=C1C=CC=C(S)C1	0.984	0.979	<1
COC(=O)CSCCl	COC(O)=CSCCl	1.011	1.014	<1
NC(N)C(=O)NCS	NC(N)=C(O)NCS	1.050	1.049	<1
NC(N)C(=O)NCS	N=C(N)C(O)NCS	0.505	0.526	<1
NC(N)C(=O)NCS	NC(N)C(O)=NCS	0.584	0.598	<1
C#CCOC(=O)C(O)O	C#CCOC(O)C(=O)O	-0.077	-0.060	91
C#CCOC(=O)C(O)O	C#CCOC(O)=C(O)O	1.195	1.198	<1
COC(=O)C(O)Br	COC(O)=C(O)Br	1.423	1.401	<1
COC(=O)C(O)Br	COC(O)C(=O)Br	0.519	0.505	<1
CC1C(=O)OCC1CF	CC1=C(O)OCC1CF	0.976	0.943	<1
COOC(=O)CCO	COOC(O)=CCO	1.064	1.055	<1
CCOC(=O)C(C)N	CCOC(O)C(C)=N	0.767	0.765	<1
CCOC(=O)C(C)N	C=C(N)C(O)OCC	0.979	0.990	<1
CCOC(=O)C(C)N	CCOC(O)=C(C)N	1.087	1.087	<1